Relaxed molecules, calculated positions (Å). Atoms in the order of the SMILES, hydrogens last

COCC=C=CC(C)=O:

Bonds of each atom but hydrogen, with their lengths:
C1: O2 1.411, H10 1.093, H11 1.085, H12 1.096
O2: C1 1.411, C3 1.409
C3: O2 1.409, C4 1.508, H13 1.095, H14 1.090
C4: C3 1.508, C5 1.305, H15 1.084
C5: C4 1.305, C6 1.313
C6: C5 1.313, C7 1.486, H16 1.083
C7: C6 1.486, C8 1.505, O9 1.214
C8: C7 1.505, H17 1.092, H18 1.089, H19 1.085
O9: C7 1.214

Angles: C1–O2–C3 113°, O2–C3–C4 112°, C3–C4–C5 123°, C4–C5–C6 179°, C5–C6–C7 123°, C6–C7–C8 118°, C6–C7–O9 120°, C8–C7–O9 122°

{"atoms": ["C", "O", "C", "C", "C", "C", "C", "C", "O", "H", "H", "H", "H", "H", "H", "H", "H", "H", "H"],
 "positions": [[1.546, -1.853, -0.23], [0.401, -2.675, -0.166], [-0.777, -1.988, -0.52], [-1.186, -0.981, 0.526], [-1.382, 0.283, 0.266], [-1.562, 1.552, -0.02], [-0.474, 2.561, 0.051], [0.908, 2.091, 0.417], [-0.717, 3.725, -0.195], [1.49, -1.027, 0.484], [2.399, -2.479, 0.012], [1.674, -1.441, -1.237], [-0.663, -1.488, -1.487], [-1.548, -2.753, -0.612], [-1.316, -1.348, 1.538], [-2.533, 1.926, -0.32], [1.286, 1.428, -0.364], [0.888, 1.521, 1.345], [1.563, 2.95, 0.516]]}

C=C(C)N1C[C@@H]1C(=O)O:

Bonds of each atom but hydrogen, with their lengths:
C1: C2 1.335, H10 1.080, H11 1.078
C2: C1 1.335, C3 1.494, N4 1.420
C3: C2 1.494, H12 1.090, H13 1.087, H14 1.090
N4: C2 1.420, C5 1.448, C6 1.462
C5: N4 1.448, C6 1.493, H15 1.081, H16 1.082
C6: N4 1.462, C5 1.493, C7 1.497, H17 1.081
C7: C6 1.497, O8 1.199, O9 1.341
O8: C7 1.199
O9: C7 1.341, H18 0.974

Angles: C1–C2–C3 125°, C1–C2–N4 122°, C3–C2–N4 113°, C2–N4–C5 120°, C2–N4–C6 118°, C5–N4–C6 62°, N4–C5–C6 60°, N4–C6–C5 59°, N4–C6–C7 115°, C5–C6–C7 120°, C6–C7–O8 123°, C6–C7–O9 114°, O8–C7–O9 123°

{"atoms": ["C", "C", "C", "N", "C", "C", "C", "O", "O", "H", "H", "H", "H", "H", "H", "H", "H", "H"],
 "positions": [[1.432, -1.261, 1.347], [0.373, -0.999, 0.578], [-0.42, -2.033, -0.153], [-0.163, 0.31, 0.451], [0.724, 1.453, 0.395], [0.006, 0.993, -0.831], [-1.191, 1.746, -1.322], [-1.241, 2.263, -2.403], [-2.195, 1.811, -0.436], [1.954, -0.481, 1.882], [1.772, -2.277, 1.47], [-1.449, -2.04, 0.206], [0.01, -3.021, -0.01], [-0.449, -1.816, -1.221], [0.382, 2.338, 0.913], [1.788, 1.261, 0.423], [0.602, 0.519, -1.598], [-1.939, 1.237, 0.308]]}